Electron affinities of radicals (computed, gas phase, 298.15 K, machine-learned potential, ±0.5 kcal/mol)

| radical | anion | electron affinity (kcal/mol) |
| --- | --- | --- |
| CC(C)C1CCN([NH])C(=O)C1 | CC(C)C1CCN([NH-])C(=O)C1 | 19.3 |
| COC(=O)COC(=O)NCC[NH] | COC(=O)COC(=O)NCC[NH-] | 33.3 |
| CC(C)C1[CH]C(=O)N(N)CC1 | CC(C)C1[CH-]C(=O)N(N)CC1 | 36.7 |
| COC(=O)[CH]OC(=O)NCCN | COC(=O)[CH-]OC(=O)NCCN | 41.7 |
| C=CC(OC(=O)[CH]Cl)C1CO1 | C=CC(OC(=O)[CH-]Cl)C1CO1 | 52.0 |
| [CH2]S(=O)(=O)c1coc(Cl)n1 | [CH2-]S(=O)(=O)c1coc(Cl)n1 | 61.5 |
| COC(=O)COC(=O)[N]CCN | COC(=O)COC(=O)[N-]CCN | 68.5 |
| [C]#CCCCC(F)(F)F | [C-]#CCCCC(F)(F)F | 73.6 |